Computed isomers of C15H13ClO (isolated molecules, 298.15 K, ±0.3 kcal/mol):

isomer: enthalpy above the lowest of these (kcal/mol)
Clc1ccc(CO/C=C\c2ccccc2)cc1: 0.0
Clc1ccc(CO/C=C/c2ccccc2)cc1: 0.1